Isomers, calculated (gas phase, 298.15 K, machine-learned potential, ±0.5 kcal/mol)

C12H13NS:

isomer: ΔH relative to the lowest isomer listed (kcal/mol)
- CN(C)c1cscc1-c1ccccc1: 11.7
- c1ccc(CCCc2ccsn2)cc1: 0.0

C4H10BClO2:

- OB(O)CCCCCl: 3.7
- C[C@H](Cl)CCB(O)O: 0.0

C3H6BN5O3:

- O=C(CB(O)O)Nc1nnn[nH]1: 7.3
- CC(=O)OB(O)n1nnc(N)n1: 0.0